## Reaction enthalpies from bond strengths, computed (gas phase, 298.15 K, bond dissociation enthalpies in kcal/mol, machine-learned potential, ±0.5 kcal/mol)

O=[N+]([O-])C(Cl)Cl + chloromethane, CCl → nitromethane, C[N+](=O)[O-] + chloroform, ClC(Cl)Cl: ΔH -4.2 kcal/mol
  broken: N-C in O=[N+]([O-])C(Cl)Cl 46.8, C-Cl in chloromethane, CCl 83.6
  formed: N-C in nitromethane, C[N+](=O)[O-] 60.5, C-Cl in chloroform, ClC(Cl)Cl 74.1